Reaction thermochemistry (calculated, isolated molecules, 298.15 K, machine-learned potential, ±2 kJ/mol)

reaction: type; reaction enthalpy (kJ/mol)
- COC(=O)CNSC + O (water) = CSNCC(=O)O + CO (methanol): reverse of the esterification with methanol; 20
- CCNSC + O=CO (formic acid) = CSNCC(=O)O + C (methane): reverse of the exchange of groups with methane; -36
- NCNC(Cl)C(=O)O + Cl (hydrogen chloride) = NCNCC(=O)O + ClCl (chlorine): reverse of the chlorination of a saturated carbon; 125
- CCNCN + O=CO (formic acid) = NCNCC(=O)O + C (methane): reverse of the exchange of groups with methane; -40
- CCNN + O=CO (formic acid) = NNCC(=O)O + C (methane): reverse of the exchange of groups with methane; -43
- NNC(Cl)C(=O)O + Cl (hydrogen chloride) = NNCC(=O)O + ClCl (chlorine): reverse of the chlorination of a saturated carbon; 123